**Tautomers, calculated (gas phase, 298.15 K, ±0.4 kcal/mol)**

{"tautomer_a": "N#CCNC(=O)CCO", "tautomer_b": "N#CCNC(O)=CCO", "delta_h_a_to_b_kcal_per_mol": 22.8, "delta_g_a_to_b_kcal_per_mol": 23.0, "b_at_equilibrium": "<1"}
{"tautomer_a": "N#CCNC(=O)CCO", "tautomer_b": "N#CCN=C(O)CCO", "delta_h_a_to_b_kcal_per_mol": 11.4, "delta_g_a_to_b_kcal_per_mol": 11.9, "b_at_equilibrium": "<1"}